Reaction enthalpies from bond strengths (computed, gas phase, 298.15 K, bond dissociation enthalpies in kJ/mol, machine-learned potential, ±2 kJ/mol)

C=Cc1cc(C(C)(C)C)n[nH]1 + hydrogen ([H][H]) → C=Cc1cc(C(C)C)n[nH]1 + methane (C): ΔH -45 kJ/mol
  broken: C-C in C=Cc1cc(C(C)(C)C)n[nH]1 324, H-H in hydrogen ([H][H]) 435
  formed: C-H in C=Cc1cc(C(C)C)n[nH]1 366, C-H in methane (C) 438